**Heats of reaction, calculated (isolated molecules, 298.15 K, from a machine-learned potential, ±0.6 kcal/mol)**

reaction                                             heat of reaction (kcal/mol)
CC(=O)NCC(=O)CS + ClCl = CC(=O)NC(Cl)C(=O)CS + Cl    -28.1
CC(=O)NCC(=O)CS + C = CCNC(C)=O + O=CCS              10.1
CC(=O)NCC(=O)CS + O = CC(=O)NCC(O)(O)CS              -9.7
CC(=O)NCC(=O)CS + O = CC(=O)O + NCC(=O)CS            5.9
CC(=O)OCC(=O)CO + [H][H] = CC(=O)OCC(O)CO            -19.0
CC(=O)OCC(=O)CO + C#N = CC(=O)OCC(O)(C#N)CO          -14.0
CC(=O)OCC(=O)CO + ClCl = O=C(CO)COC(=O)CCl + Cl      -22.1
CC(=O)OCC(=O)CO + ClCl = CC(=O)OCC(=O)C(O)Cl + Cl    -31.6
CC(C)(C)CC(=O)CS + C = CC(=O)CC(C)(C)C + CS          2.7
CC(C)(C)CC(=O)CS + NO = CC(C)(C)CC(CS)=NO + O        -11.1
CC(C)(C)CC(=O)CS + CN = CN=C(CS)CC(C)(C)C + O        0.6
CC(C)(C)CC(=O)CS + ClCl = CC(C)(C)C(Cl)C(=O)CS + Cl  -27.8
CC(C)CC(=O)CCN + O = CC(C)CC(O)(O)CCN                -5.3
CC(C)CC(=O)CCN + C = CC(=O)CC(C)C + CCN              4.1
CC(C)CC(=O)CCN + ClCl = CC(C)CC(=O)CC(N)Cl + Cl      -35.0
CC(C)CC(=O)CCN + NO = CC(C)CC(CCN)=NO + O            -8.8